Enthalpies of isomers (computed, isolated molecules, 298.15 K)

C7H8N2O2S (±0.01 eV)

| isomer | enthalpy above the lowest of these (eV) |
| --- | --- |
| N/C=N/OC(=O)Cc1cccs1 | 0.157 |
| N/C=N\OC(=O)Cc1cccs1 | 0.000 |

C6H9NO (±0.008 eV)

| isomer | enthalpy above the lowest of these (eV) |
| --- | --- |
| CC(=O)/C=C\C=C/N | 0.122 |
| CC(=O)/C=C\C=C\N | 0.036 |
| CC(=O)/C=C/C=C\N | 0.025 |
| CC(=O)/C=C/C=C/N | 0.000 |

C3H10S2Si (±0.013 eV)

| isomer | enthalpy above the lowest of these (eV) |
| --- | --- |
| CCSSC[SiH3] | 0.616 |
| CSC[SiH2]SC | 0.000 |

C16H25N2O4PS (±0.015 eV)

| isomer | enthalpy above the lowest of these (eV) |
| --- | --- |
| CCc1ccnc(N)c1O[C@]1(CCO)OC[C@@H]([P@@](C)CC=O)CS1 | 0.085 |
| CCc1ccnc(N)c1O[C@]1(CCO)OC[C@@H]([P@](C)CC=O)CS1 | 0.024 |
| CCc1ccnc(N)c1O[C@]1(CCO)OC[C@H]([P@@](C)CC=O)CS1 | 0.012 |
| CCc1ccnc(N)c1O[C@]1(CCO)OC[C@H]([P@](C)CC=O)CS1 | 0.000 |

C8H16OSi (±0.02 eV)

| isomer | enthalpy above the lowest of these (eV) |
| --- | --- |
| C=CO[C@H](C=C)[Si](C)(C)C | 1.824 |
| C[Si](C)(C)O/C=C\C1CC1 | 0.524 |
| C=CC/C=C\O[Si](C)(C)C | 0.298 |
| C=C(C)/C=C/O[Si](C)(C)C | 0.000 |

C12H16O4S (±0.03 eV)

| isomer | enthalpy above the lowest of these (eV) |
| --- | --- |
| CS(=O)(=O)[C@]1(Cc2ccccc2O)CCCO1 | 0.547 |
| CC(C)COC(=O)c1cccc(S(C)(=O)=O)c1 | 0.187 |
| O=S(=O)(O)O[C@H]1CCC[C@H]1Cc1ccccc1 | 0.000 |

C6H10N2 (±0.008 eV)

| isomer | enthalpy above the lowest of these (eV) |
| --- | --- |
| CC(C)[C@H]1N[C@H]1C#N | 0.019 |
| CC(C)[C@H]1N[C@@H]1C#N | 0.000 |

C12H12BN5O5S (±0.015 eV)

| isomer | enthalpy above the lowest of these (eV) |
| --- | --- |
| C#COC(=O)[C@H]1S[C@@H](B(O)O)c2[nH]c(C#N)nc2[C@]1(N)NC(C)=O | 0.098 |
| C#COC(=O)[C@H]1S[C@@H](B(O)O)c2[nH]c(C#N)nc2[C@@]1(N)NC(C)=O | 0.078 |
| C#COC(=O)[C@H]1S[C@H](B(O)O)c2[nH]c(C#N)nc2[C@@]1(N)NC(C)=O | 0.000 |